Bond dissociation enthalpy by substituent, computed (isolated molecules, 298.15 K, ±0.02 eV)

substituent: molecule, product, bond dissociation enthalpy (eV)
- acetamido: CC(=O)NCOC(=O)C(N)OC(C)=O, CC(=O)NCOC(=O)[CH]OC(C)=O + [NH2], 3.617
- ethynyl: C#CCOC(=O)C(N)OC(C)=O, C#CCOC(=O)[CH]OC(C)=O + [NH2], 3.624
- ethyl: CCCOC(=O)C(N)OC(C)=O, CCCOC(=O)[CH]OC(C)=O + [NH2], 3.644
- formyl: CC(=O)OC(N)C(=O)OCC=O, CC(=O)O[CH]C(=O)OCC=O + [NH2], 3.655
- bromo: CC(=O)OC(N)C(=O)OCBr, CC(=O)O[CH]C(=O)OCBr + [NH2], 3.656
- dimethylamino: CC(=O)OC(N)C(=O)OCN(C)C, CC(=O)O[CH]C(=O)OCN(C)C + [NH2], 3.661
- acetoxy: CC(=O)OCOC(=O)C(N)OC(C)=O, CC(=O)O[CH]C(=O)OCOC(C)=O + [NH2], 3.677
- aminomethyl: CC(=O)OC(N)C(=O)OCCN, CC(=O)O[CH]C(=O)OCCN + [NH2], 3.732

- 2-furyl: COP(C)(=O)OCc1ccco1, COP(C)([O])=O + [CH2]c1ccco1, 3.322
- 4-methoxyphenyl: COc1ccc(COP(C)(=O)OC)cc1, [CH2]c1ccc(OC)cc1 + COP(C)([O])=O, 3.502
- dihydroxyboryl: COP(C)(=O)OCB(O)O, COP(C)([O])=O + [CH2]B(O)O, 3.914
- methylsulfonyl: COP(C)(=O)OCS(C)(=O)=O, COP(C)([O])=O + [CH2]S(C)(=O)=O, 4.007
- fluoromethyl: COP(C)(=O)OCCF, COP(C)([O])=O + [CH2]CF, 4.008
- cyanomethyl: COP(C)(=O)OCCC#N, COP(C)([O])=O + [CH2]CC#N, 4.058
- hydroxymethyl: COP(C)(=O)OCCO, COP(C)([O])=O + [CH2]CO, 4.169
- 2-hydroxyethyl: COP(C)(=O)OCCCO, COP(C)([O])=O + [CH2]CCO, 4.244